Enthalpies of isomers (computed, isolated molecules, 298.15 K)

C9H7F3 (±0.2 kcal/mol):

| isomer | ΔH relative to the lowest isomer listed (kcal/mol) |
| --- | --- |
| FC(F)(F)/C=C\c1ccccc1 | 4.2 |
| FC(F)(F)/C=C/c1ccccc1 | 0.0 |

C9H10O (±0.2 kcal/mol):

| isomer | ΔH relative to the lowest isomer listed (kcal/mol) |
| --- | --- |
| C/C(O)=C/c1ccccc1 | 0.0 |
| C/C(O)=C\c1ccccc1 | 2.1 |

C9H11Cl (±0.2 kcal/mol):

| isomer | ΔH relative to the lowest isomer listed (kcal/mol) |
| --- | --- |
| Cl/C=C/C=C/C=C\C1CC1 | 1.6 |
| Cl/C=C/C=C/C=C/C1CC1 | 0.0 |
| Cl/C=C/C=C\C=C/C1CC1 | 2.8 |
| Cl/C=C/C=C\C=C\C1CC1 | 1.3 |

C10H9FN2 (±0.2 kcal/mol):

| isomer | ΔH relative to the lowest isomer listed (kcal/mol) |
| --- | --- |
| C/N=C(/CC#N)c1ccc(F)cc1 | 0.2 |
| C/N=C(\CC#N)c1ccc(F)cc1 | 0.0 |

C15H16F2N4O2 (±1 kcal/mol):

| isomer | ΔH relative to the lowest isomer listed (kcal/mol) |
| --- | --- |
| C#C[C@@H]1Cc2ncncc2N[C@H]2[C@@H](C(F)F)CCC[C@@]12[N+](=O)[O-] | 94.6 |
| C#C[C@@H]1c2c(nnnc2C(=O)O[C@@H]2CCCN2)CC[C@@H]1C(F)F | 73.3 |
| CCC(F)(F)c1nncn1C(=O)N(C(C)=O)c1cccc(C)c1 | 0.0 |

C12H20S (±0.2 kcal/mol):

| isomer | ΔH relative to the lowest isomer listed (kcal/mol) |
| --- | --- |
| C1CC[C@@]23CCS[C@H]2CCC[C@H]3C1 | 2.4 |
| C1CC[C@@]23CCS[C@@H]2CCC[C@@H]3C1 | 0.3 |
| C1CC[C@@]23CCS[C@H]2CCC[C@@H]3C1 | 17.6 |
| C1CC[C@@]23CCS[C@@H]2CCC[C@H]3C1 | 0.0 |